Calculated positions (Å), displacements from the relaxed shape (Å), forces (meV/Å, ±9) and work on the way back, half of force times distance (meV), a distorted molecule. Atoms in the order of the SMILES, hydrogens last

[N-]=[N+]=NC(=O)C/C=C/Cc1ccccc1:

atom	x (Å)	y (Å)	z (Å)	dx (Å)	dy (Å)	dz (Å)	Fx (meV/Å)	Fy (meV/Å)	Fz (meV/Å)	work (meV)
N1	5.023	-2.390	-2.872	-0.065	0.044	-0.013	10678	3229	-4864	244
N2	4.112	-2.648	-2.431	0.030	0.069	0.018	-11335	-3772	4908	256
N3	3.014	-3.125	-1.960	0.017	0.000	0.018	686	574	-125	-5
C4	2.026	-2.078	-1.942	0.005	0.005	-0.018	-1986	-9412	3483	60
O5	2.165	-1.029	-2.282	-0.065	-0.072	0.013	1695	9422	-3260	415
C6	0.699	-2.609	-1.346	-0.027	-0.011	0.006	2624	-1450	-2765	36
C7	-0.252	-1.596	-1.313	0.065	-0.063	-0.048	-5653	4551	4276	430
C8	-0.937	-1.166	-0.122	-0.051	-0.015	0.001	4078	-2535	-3136	87
C9	-1.839	-0.091	-0.011	0.063	-0.035	0.003	-3874	3202	1889	175
C10	-1.391	1.144	0.938	0.004	0.039	0.127	3251	-2688	-6541	461
C11	-2.042	1.585	1.999	0.040	0.048	0.058	-2531	-2582	-497	127
C12	-1.567	2.612	2.649	0.044	0.002	-0.044	-1675	3365	5318	150
C13	-0.436	3.266	2.312	0.007	0.004	-0.007	713	538	185	-3
C14	0.275	2.836	1.257	0.022	0.002	0.065	1364	-1807	-4707	140
C15	-0.220	1.780	0.400	-0.001	0.018	-0.045	-2491	1828	6259	123
H16	0.383	-3.410	-1.996	-0.025	0.019	-0.010	-65	-405	-621	0
H17	0.924	-3.127	-0.482	-0.014	-0.099	-0.110	280	-579	2286	99
H18	-0.637	-1.016	-2.159	-0.039	0.031	0.033	687	-657	-284	28
H19	-0.598	-1.543	0.813	-0.017	0.079	0.005	258	-772	653	31
H20	-2.853	-0.386	0.459	-0.036	0.053	0.016	1348	-21	-772	31
H21	-2.091	0.345	-0.977	0.073	0.055	0.040	-1	9	-121	2
H22	-2.960	1.092	2.233	0.033	0.060	-0.003	-424	-145	553	12
H23	-2.146	2.932	3.588	0.011	-0.002	0.019	972	-204	-1500	9
H24	-0.093	4.104	2.833	-0.016	0.008	-0.067	341	1025	981	31
H25	1.203	3.257	0.838	0.040	-0.079	-0.057	-434	362	914	49
H26	0.301	1.421	-0.384	-0.031	-0.002	0.040	1492	-1077	-2514	72

Sum of the work: 3062 meV. Energy above the relaxed shape: 2983 meV